## Conformers (calculated, gas phase, atoms numbered as in the SMILES, hydrogens last, ±0.004 eV)

### C#C[C@H](C)CF

| conformer | shape | relative energy (eV) |
| --- | --- | --- |
| 1 | C2-C3-C5-F6 -176° | 0.000 |
| 2 | C2-C3-C5-F6 -64° | 0.047 |

### C#C[C@H](C)CN(C)C

| conformer | shape | relative energy (eV) |
| --- | --- | --- |
| 1 | C2-C3-C5-N6 180°; C3-C5-N6-C7 -169° | 0.000 |
| 2 | C2-C3-C5-N6 -57°; C3-C5-N6-C7 -67° | 0.044 |
| 3 | C2-C3-C5-N6 -86°; C3-C5-N6-C7 67° | 0.061 |
| 4 | C2-C3-C5-N6 83°; C3-C5-N6-C7 168° | 0.067 |
| 5 | C2-C3-C5-N6 -176°; C3-C5-N6-C7 130° | 0.087 |

### C#C[C@H](C)CS(C)(=O)=O

| conformer | shape | relative energy (eV) |
| --- | --- | --- |
| 1 | C2-C3-C5-S6 -78°; C3-C5-S6-C7 76° | 0.000 |
| 2 | C2-C3-C5-S6 -168°; C3-C5-S6-C7 167° | 0.032 |
| 3 | C2-C3-C5-S6 -154°; C3-C5-S6-C7 75° | 0.056 |
| 4 | C2-C3-C5-S6 -172°; C3-C5-S6-C7 -92° | 0.068 |
| 5 | C2-C3-C5-S6 76°; C3-C5-S6-C7 -58° | 0.083 |

### C#C[C@H](C)CSC

| conformer | shape | relative energy (eV) |
| --- | --- | --- |
| 1 | C2-C3-C5-S6 -172°; C3-C5-S6-C7 73° | 0.000 |
| 2 | C2-C3-C5-S6 -173°; C3-C5-S6-C7 175° | 0.031 |
| 3 | C2-C3-C5-S6 -174°; C3-C5-S6-C7 -98° | 0.035 |
| 4 | C2-C3-C5-S6 64°; C3-C5-S6-C7 -92° | 0.038 |
| 5 | C2-C3-C5-S6 -61°; C3-C5-S6-C7 -69° | 0.039 |